## Enthalpies of isomers, computed (gas phase, 298.15 K)

### C12H15NO (±0.01 eV)

isomer: enthalpy above the lowest of these (eV)
- CO/C=C/[C@H]1C[C@H]1c1ccc(N)cc1: 0.000
- CO/C=C/[C@H]1C[C@@H]1c1ccc(N)cc1: 0.010
- CO/C=C\[C@H]1C[C@H]1c1ccc(N)cc1: 0.060
- CO/C=C\[C@H]1C[C@@H]1c1ccc(N)cc1: 0.061

### C13H15Cl (±0.01 eV)

- ClCc1cccc(/C=C/C2CCC2)c1: 0.000
- ClCc1cccc(/C=C\C2CCC2)c1: 0.071

### C10H14N6OS (±0.012 eV)

- CO[C@]1(CN)SC[C@H]1C#Cc1ncc(NN)nn1: 0.000
- CO[C@]1(CN)SC[C@@H]1C#Cc1ncc(NN)nn1: 0.042

### C12H14ClNO4 (±0.012 eV)

- CN(C)[C@H]1OC[C@@H](C(=O)Oc2cccc(Cl)c2)O1: 0.000
- CN(C)[C@H]1OC[C@H](C(=O)Oc2cccc(Cl)c2)O1: 0.070

### C5H7ClOS (±0.008 eV)

- C=C(Cl)CO/C=C\S: 0.000
- C=C(Cl)CO/C=C/S: 0.068

### C11H12O2 (±0.01 eV)

- C[C@H](O)/C=C\C(=O)c1ccccc1: 0.000
- C[C@H](O)/C=C/C(=O)c1ccccc1: 0.016

### C14H20N8O (±0.04 eV)

- C/C(=N\c1ccc(Oc2n[nH]c(N)n2)cc1)[C@]1(NN)CC[C@@H]1N: 0.000
- NN[C@]12CCNC[C@H](C#Cc3cnnnc3C(N)=O)[C@@H]1CCN2: 1.651

### C5H9F3O2S (±0.009 eV)

- CSC[C@H](O)[C@@H](O)C(F)(F)F: 0.000
- CSC[C@H](O)[C@H](O)C(F)(F)F: 0.088